Computed conformers (gas phase, atoms numbered as in the SMILES, hydrogens last, ±0.1 kcal/mol)

**C=CCCOB(OCCO)c1nnns1**

conformer: shape | energy above the lowest (kcal/mol)
- 1: C1-C2-C3-C4 121°; C2-C3-C4-O5 -55°; C3-C4-O5-B6 -81°; C4-O5-B6-O7 -1°; O5-B6-O7-C8 -172°; hydrogen bond O10-H···N12 2.04 Å | 0.00
- 2: C1-C2-C3-C4 -115°; C2-C3-C4-O5 -176°; C3-C4-O5-B6 179°; C4-O5-B6-O7 -1°; O5-B6-O7-C8 180° | 2.96
- 3: C1-C2-C3-C4 121°; C2-C3-C4-O5 63°; C3-C4-O5-B6 -173°; C4-O5-B6-O7 -4°; O5-B6-O7-C8 165° | 3.12
- 4: C1-C2-C3-C4 -115°; C2-C3-C4-O5 -174°; C3-C4-O5-B6 -137°; C4-O5-B6-O7 3°; O5-B6-O7-C8 -167° | 3.66
- 5: C1-C2-C3-C4 -106°; C2-C3-C4-O5 -175°; C3-C4-O5-B6 -87°; C4-O5-B6-O7 180°; O5-B6-O7-C8 0° | 4.35

**C=CCCO[C@]1(C(=O)OC)O[C@H](Cl)C[C@H]1Cl**

- 1: C1-C2-C3-C4 122°; C2-C3-C4-O5 66°; C3-C4-O5-C6 -162°; C4-O5-C6-C7 68°; O5-C6-C7-O8 -164° | 0.00
- 2: C1-C2-C3-C4 -114°; C2-C3-C4-O5 -176°; C3-C4-O5-C6 179°; C4-O5-C6-C7 64°; O5-C6-C7-O8 50° | 0.01
- 3: C1-C2-C3-C4 -116°; C2-C3-C4-O5 -176°; C3-C4-O5-C6 -169°; C4-O5-C6-C7 68°; O5-C6-C7-O8 11° | 0.30
- 4: C1-C2-C3-C4 -120°; C2-C3-C4-O5 62°; C3-C4-O5-C6 115°; C4-O5-C6-C7 64°; O5-C6-C7-O8 7° | 0.62
- 5: C1-C2-C3-C4 0°; C2-C3-C4-O5 -70°; C3-C4-O5-C6 -179°; C4-O5-C6-C7 66°; O5-C6-C7-O8 -162° | 0.75

**C=CCCO[C@]1(C(=O)OC)O[C@H](Cl)C[C@@H]1Cl**

- 1: C1-C2-C3-C4 -121°; C2-C3-C4-O5 -63°; C3-C4-O5-C6 -178°; C4-O5-C6-C7 69°; O5-C6-C7-O8 3° | 0.00
- 2: C1-C2-C3-C4 -115°; C2-C3-C4-O5 -174°; C3-C4-O5-C6 -178°; C4-O5-C6-C7 69°; O5-C6-C7-O8 5° | 0.09
- 3: C1-C2-C3-C4 1°; C2-C3-C4-O5 180°; C3-C4-O5-C6 -179°; C4-O5-C6-C7 70°; O5-C6-C7-O8 -173° | 0.90
- 4: C1-C2-C3-C4 -116°; C2-C3-C4-O5 -176°; C3-C4-O5-C6 -173°; C4-O5-C6-C7 64°; O5-C6-C7-O8 -148° | 3.07
- 5: C1-C2-C3-C4 -122°; C2-C3-C4-O5 66°; C3-C4-O5-C6 -169°; C4-O5-C6-C7 66°; O5-C6-C7-O8 -152° | 3.27

**C=CCCO[C@]1(C(=O)OC)O[C@@H](Cl)C[C@H]1Cl**

- 1: C1-C2-C3-C4 -115°; C2-C3-C4-O5 -62°; C3-C4-O5-C6 168°; C4-O5-C6-C7 58°; O5-C6-C7-O8 -120° | 0.00
- 2: C1-C2-C3-C4 122°; C2-C3-C4-O5 64°; C3-C4-O5-C6 173°; C4-O5-C6-C7 57°; O5-C6-C7-O8 -120° | 0.09
- 3: C1-C2-C3-C4 -116°; C2-C3-C4-O5 -177°; C3-C4-O5-C6 179°; C4-O5-C6-C7 61°; O5-C6-C7-O8 43° | 0.17
- 4: C1-C2-C3-C4 -4°; C2-C3-C4-O5 69°; C3-C4-O5-C6 175°; C4-O5-C6-C7 58°; O5-C6-C7-O8 -124° | 0.21

**C=CCCO[C@]1(C(=O)OC)O[C@@H](Cl)C[C@@H]1Cl**

- 1: C1-C2-C3-C4 -112°; C2-C3-C4-O5 -62°; C3-C4-O5-C6 159°; C4-O5-C6-C7 66°; O5-C6-C7-O8 -4° | 0.00
- 2: C1-C2-C3-C4 -115°; C2-C3-C4-O5 -173°; C3-C4-O5-C6 -150°; C4-O5-C6-C7 70°; O5-C6-C7-O8 -3° | 0.24
- 3: C1-C2-C3-C4 122°; C2-C3-C4-O5 65°; C3-C4-O5-C6 -162°; C4-O5-C6-C7 69°; O5-C6-C7-O8 -168° | 0.58
- 4: C1-C2-C3-C4 115°; C2-C3-C4-O5 179°; C3-C4-O5-C6 -165°; C4-O5-C6-C7 74°; O5-C6-C7-O8 179° | 1.23
- 5: C1-C2-C3-C4 116°; C2-C3-C4-O5 176°; C3-C4-O5-C6 130°; C4-O5-C6-C7 -40°; O5-C6-C7-O8 134° | 2.79

**C=CCCO[C@H]1Cc2n[nH]nc2[C@H]2OCC[C@]12B(OC)OC=C**

- 1: C1-C2-C3-C4 116°; C2-C3-C4-O5 177°; C3-C4-O5-C6 173°; C4-O5-C6-C7 68°; C16-C17-B18-O19 -5° | 0.00
- 2: C1-C2-C3-C4 -115°; C2-C3-C4-O5 -176°; C3-C4-O5-C6 -171°; C4-O5-C6-C7 150°; C16-C17-B18-O19 -50° | 0.08
- 3: C1-C2-C3-C4 121°; C2-C3-C4-O5 -65°; C3-C4-O5-C6 171°; C4-O5-C6-C7 66°; C16-C17-B18-O19 3° | 0.15
- 4: C1-C2-C3-C4 -117°; C2-C3-C4-O5 -178°; C3-C4-O5-C6 -177°; C4-O5-C6-C7 149°; C16-C17-B18-O19 177° | 0.24
- 5: C1-C2-C3-C4 -114°; C2-C3-C4-O5 -178°; C3-C4-O5-C6 86°; C4-O5-C6-C7 79°; C16-C17-B18-O19 1° | 1.31